## Bond strengths, calculated (isolated molecules, 298.15 K, machine-learned potential, ±0.02 eV)

### COC1CN(C(F)F)C2CNCCC12O

bond,radicals formed,bond dissociation enthalpy (eV)
C-O,[CH3] (methyl radical) + [O]C1CN(C(F)F)C2CNCCC12O,3.624
C-O,C[O] (methoxy radical) + OC12[CH]CN(C(F)F)C1CNCC2,3.787
C-N,COC1C[N]C2CNCCC21O + F[CH]F,3.940
C-F,COC1CN([CH]F)C2CNCCC12O + [F] (fluorine atom),5.233
C-O,COC1CN(C(F)F)C2CNCC[C]12 + [OH] (hydroxyl radical),4.134
C-H,[CH2]OC1CN(C(F)F)C2CNCCC12O + [H] (hydrogen atom),4.138
C-H,CO[C]1CN(C(F)F)C2CNCCC12O + [H] (hydrogen atom),4.177
C-H,COC1[CH]N(C(F)F)C2CNCCC12O + [H] (hydrogen atom),4.080
C-H,COC1CN([C](F)F)C2CNCCC12O + [H] (hydrogen atom),4.303
C-H,COC1CN(C(F)F)[C]2CNCCC21O + [H] (hydrogen atom),4.048
C-H,COC1CN(C(F)F)C2[CH]NCCC12O + [H] (hydrogen atom),4.013
N-H,COC1CN(C(F)F)C2C[N]CCC12O + [H] (hydrogen atom),4.156
C-H,COC1CN(C(F)F)C2CN[CH]CC12O + [H] (hydrogen atom),4.039
C-H,COC1CN(C(F)F)C2CNC[CH]C12O + [H] (hydrogen atom),4.344
O-H,COC1CN(C(F)F)C2CNCCC12[O] + [H] (hydrogen atom),4.466

### COC1CNC(N)SC(OC)C1

bond,radicals formed,bond dissociation enthalpy (eV)
C-O,[CH3] (methyl radical) + COC1CC([O])CNC(N)S1,3.560
C-O,C[O] (methoxy radical) + COC1C[CH]CNC(N)S1,3.642
C-N,COC1CN[CH]SC(OC)C1 + [NH2] (amino radical),3.379
C-O,COC1C[CH]SC(N)NC1 + C[O] (methoxy radical),3.452
C-O,COC1CNC(N)SC([O])C1 + [CH3] (methyl radical),3.506
C-H,[CH2]OC1CNC(N)SC(OC)C1 + [H] (hydrogen atom),4.136
C-H,CO[C]1CNC(N)SC(OC)C1 + [H] (hydrogen atom),4.124
C-H,COC1[CH]NC(N)SC(OC)C1 + [H] (hydrogen atom),4.035
N-H,COC1C[N]C(N)SC(OC)C1 + [H] (hydrogen atom),4.133
C-H,COC1CN[C](N)SC(OC)C1 + [H] (hydrogen atom),3.795
N-H,COC1CNC([NH])SC(OC)C1 + [H] (hydrogen atom),4.410
C-H,CO[C]1CC(OC)CNC(N)S1 + [H] (hydrogen atom),3.852
C-H,[CH2]OC1CC(OC)CNC(N)S1 + [H] (hydrogen atom),4.223
C-H,COC1[CH]C(OC)SC(N)NC1 + [H] (hydrogen atom),4.202